## Computed bonds broken and formed (isolated molecules, 298.15 K, bond dissociation enthalpies in kcal/mol, from a machine-learned potential, ±0.6 kcal/mol)

OCC1CCN(CO)CC1 + chlorine, ClCl → hydrogen chloride, Cl + OCC1CCN(CO)C(Cl)C1: ΔH -36.2 kcal/mol
  broken: H-C in OCC1CCN(CO)CC1 91.6, Cl-Cl in chlorine, ClCl 57.8
  formed: H-Cl in hydrogen chloride, Cl 103.0, C-Cl in OCC1CCN(CO)C(Cl)C1 82.6

OCC1CCN(Cc2ccccc2)CC1 + chloromethane, CCl → ethanol, CCO + ClC1CCN(Cc2ccccc2)CC1: ΔH -3.3 kcal/mol
  broken: C-C in OCC1CCN(Cc2ccccc2)CC1 86.3, C-Cl in chloromethane, CCl 83.6
  formed: C-C in ethanol, CCO 87.0, C-Cl in ClC1CCN(Cc2ccccc2)CC1 86.2